**Conformers, computed (isolated molecules, atoms numbered as in the SMILES, hydrogens last, ±0.1 kcal/mol)**

CN(c1nccc(Cl)n1)C1CCCCCC1:

conformer: shape | energy above the lowest (kcal/mol)
- 1: C1-N2-C3-N4 9°; C1-N2-C10-C11 -55° | 0.00
- 2: C1-N2-C3-N4 -7°; C1-N2-C10-C11 -69° | 0.34
- 3: C1-N2-C3-N4 -173°; C1-N2-C10-C11 71° | 0.39
- 4: C1-N2-C3-N4 174°; C1-N2-C10-C11 132° | 1.96
- 5: C1-N2-C3-N4 5°; C1-N2-C10-C11 100° | 1.97

CC#CC(O)(O)CCO:

- 1: C3-C4-O5-H13 -61°; C3-C4-O6-H14 -162°; C3-C4-C7-C8 -174°; C4-C7-C8-O9 -63°; C7-C8-O9-H19 168°; hydrogen bond O6-H···O9 1.90 Å | 0.00
- 2: C3-C4-O5-H13 -61°; C3-C4-O6-H14 -164°; C3-C4-C7-C8 -178°; C4-C7-C8-O9 -63°; C7-C8-O9-H19 -70°; hydrogen bond O6-H···O9 1.94 Å | 0.40
- 3: C3-C4-O5-H13 -178°; C3-C4-O6-H14 -52°; C3-C4-C7-C8 -63°; C4-C7-C8-O9 -74°; C7-C8-O9-H19 50°; hydrogen bond O9-H···O6 2.02 Å | 0.70
- 4: C3-C4-O5-H13 -35°; C3-C4-O6-H14 44°; C3-C4-C7-C8 63°; C4-C7-C8-O9 75°; C7-C8-O9-H19 -49°; hydrogen bond O9-H···O6 2.02 Å | 1.52
- 5: C3-C4-O5-H13 -42°; C3-C4-O6-H14 40°; C3-C4-C7-C8 -177°; C4-C7-C8-O9 76°; C7-C8-O9-H19 -53°; hydrogen bond O9-H···O5 2.04 Å | 2.03

O=C1CC[C@H](F)C[C@H]1F:

conformer: shape; energy above the lowest (kcal/mol)
- 1: differs in other angles; 0.00
- 2: differs in other angles; 4.17

O=C1CC[C@H](F)C[C@@H]1F:

- 1: differs in other angles; 0.00
- 2: differs in other angles; 2.86

Nc1ccc([C@H]2C[C@H]2/C=C/Br)cc1:

conformer: shape | energy above the lowest (kcal/mol)
- 1: H14-N1-C2-C3 -27°; C4-C5-C6-C7 -140°; C7-C8-C9-C10 -145° | 0.00
- 2: H14-N1-C2-C3 -156°; C4-C5-C6-C7 -147°; C7-C8-C9-C10 -22° | 1.41

Nc1ccc([C@H]2C[C@@H]2/C=C/Br)cc1:

- 1: H14-N1-C2-C3 27°; C4-C5-C6-C7 145°; C7-C8-C9-C10 -97° | 0.00
- 2: H14-N1-C2-C3 27°; C4-C5-C6-C7 2°; C7-C8-C9-C10 19° | 0.12
- 3: H14-N1-C2-C3 27°; C4-C5-C6-C7 55°; C7-C8-C9-C10 20° | 0.23
- 4: H14-N1-C2-C3 -155°; C4-C5-C6-C7 -119°; C7-C8-C9-C10 22° | 0.27
- 5: H14-N1-C2-C3 27°; C4-C5-C6-C7 -133°; C7-C8-C9-C10 -94° | 0.28